## Computed bond dissociation enthalpy by substituent (gas phase, 298.15 K, machine-learned potential, ±2 kJ/mol)

substituent       molecule               product                         bond dissociation enthalpy (kJ/mol)
isopropyl         CC(C)CC(=O)N(C)C       CC(C)[CH]C(=O)N(C)C + [H]       396.9
silyl             CN(C)C(=O)C[SiH3]      CN(C)C(=O)[CH][SiH3] + [H]      402.3
methoxymethyl     COCCC(=O)N(C)C         COC[CH]C(=O)N(C)C + [H]         400.3
methylsulfonyl    CN(C)C(=O)CS(C)(=O)=O  CN(C)C(=O)[CH]S(C)(=O)=O + [H]  422.9
H                 CC(=O)N(C)C            [CH2]C(=O)N(C)C + [H]           414.4
formyl            CN(C)C(=O)CC=O         CN(C)C(=O)[CH]C=O + [H]         382.0
acetamido         CC(=O)NCC(=O)N(C)C     CC(=O)N[CH]C(=O)N(C)C + [H]     356.0
trifluoromethoxy  CN(C)C(=O)COC(F)(F)F   CN(C)C(=O)[CH]OC(F)(F)F + [H]   396.2

substituent      molecule                product                          bond dissociation enthalpy (kJ/mol)
propargyl        C#CCCCCS(C)(=O)=O       C#CC[CH]CCS(C)(=O)=O + [H]       417.5
trifluoromethyl  CS(=O)(=O)CCCC(F)(F)F   CS(=O)(=O)CC[CH]C(F)(F)F + [H]   427.5
acetamido        CC(=O)NCCCS(C)(=O)=O    CC(=O)N[CH]CCS(C)(=O)=O + [H]    405.6
aminomethyl      CS(=O)(=O)CCCCN         CS(=O)(=O)CC[CH]CN + [H]         408.5
ethyl            CCCCCS(C)(=O)=O         CC[CH]CCS(C)(=O)=O + [H]         415.3
allyl            C=CCCCCS(C)(=O)=O       C=CC[CH]CCS(C)(=O)=O + [H]       415.6
benzyl           CS(=O)(=O)CCCCc1ccccc1  CS(=O)(=O)CC[CH]Cc1ccccc1 + [H]  412.5
carbamoyl        CS(=O)(=O)CCCC(N)=O     CS(=O)(=O)CC[CH]C(N)=O + [H]     398.7